Computed conformers (gas phase, atoms numbered as in the SMILES, hydrogens last, ±0.004 eV)

**N#CCOC(=O)[C@@H](N)CN**

conformer: shape | energy above the lowest (eV)
- 1: C2-C3-O4-C5 79°; C3-O4-C5-O6 -3°; O4-C5-C7-N8 -174°; C5-C7-N8-H14 -144°; C5-C7-C9-N10 -55° | 0.000
- 2: C2-C3-O4-C5 79°; C3-O4-C5-O6 1°; O4-C5-C7-N8 167°; C5-C7-N8-H14 40°; C5-C7-C9-N10 173° | 0.020
- 3: C2-C3-O4-C5 -180°; C3-O4-C5-O6 -1°; O4-C5-C7-N8 161°; C5-C7-N8-H14 -73°; C5-C7-C9-N10 177° | 0.024
- 4: C2-C3-O4-C5 -79°; C3-O4-C5-O6 -3°; O4-C5-C7-N8 152°; C5-C7-N8-H14 41°; C5-C7-C9-N10 -180° | 0.041
- 5: C2-C3-O4-C5 -72°; C3-O4-C5-O6 -6°; O4-C5-C7-N8 135°; C5-C7-N8-H14 49°; C5-C7-C9-N10 55° | 0.070

**CN(c1ccccn1)c1nccnn1**

- 1: C1-N2-C3-C4 148°; C1-N2-C9-N10 -8° | 0.000
- 2: C1-N2-C3-C4 147°; C1-N2-C9-N10 171° | 0.001
- 3: C1-N2-C3-C4 -83°; C1-N2-C9-N10 -176° | 0.104